Reaction thermochemistry (calculated, isolated molecules, 298.15 K, from a machine-learned potential, ±0.9 kcal/mol):

reaction: type; reaction enthalpy (kcal/mol); ΔG (kcal/mol)
COC(=O)C(Cc1ccncc1)=NO + nitric acid (O[N+](=O)[O-]) -> COC(=O)C(Cc1ccncc1[N+](=O)[O-])=NO + water (O): nitration of the aromatic ring with nitric acid; -23.1; -21.4
COC(=O)CC(=NO)c1cccs1 + nitric acid (O[N+](=O)[O-]) -> COC(=O)CC(=NO)c1ccc([N+](=O)[O-])s1 + water (O): nitration of the aromatic ring with nitric acid; -25.8; -24.3
COC(=O)CC=NO + methane (C) -> CC=NO + methyl acetate (COC(C)=O): exchange of groups with methane; 1.3; -1.2